# Computed bond dissociation enthalpies (gas phase, 298.15 K, ±2 kJ/mol)

## CC(C)COS(C)(=O)=O

| bond | radicals formed | bond dissociation enthalpy (kJ/mol) |
| --- | --- | --- |
| C-H | [CH2]S(=O)(=O)OCC(C)C + [H] | 438 |
| C-H | [CH2]C(C)COS(C)(=O)=O + [H] | 427 |
| C-H | CC(C)[CH]OS(C)(=O)=O + [H] | 419 |
| C-H | C[C](C)COS(C)(=O)=O + [H] | 407 |
| C-C | C[CH]C + [CH2]OS(C)(=O)=O | 376 |
| C-O | [CH2]C(C)C + CS([O])(=O)=O | 373 |
| C-C | [CH3] + C[CH]COS(C)(=O)=O | 371 |
| O-S | CC(C)C[O] + C[S](=O)=O | 341 |
| C-S | CC(C)CO[S](=O)=O + [CH3] | 327 |

## CCCOS(C)(=O)=O

| bond | radicals formed | bond dissociation enthalpy (kJ/mol) |
| --- | --- | --- |
| C-H | [CH2]S(=O)(=O)OCCC + [H] | 440 |
| C-H | [CH2]CCOS(C)(=O)=O + [H] | 426 |
| C-H | CC[CH]OS(C)(=O)=O + [H] | 418 |
| C-H | C[CH]COS(C)(=O)=O + [H] | 414 |
| C-C | [CH3] + [CH2]COS(C)(=O)=O | 381 |
| C-C | [CH2]C + [CH2]OS(C)(=O)=O | 379 |
| C-O | [CH2]CC + CS([O])(=O)=O | 371 |
| O-S | CCC[O] + C[S](=O)=O | 341 |
| C-S | CCCO[S](=O)=O + [CH3] | 327 |

## COCCOS(C)(=O)=O

| bond | radicals formed | bond dissociation enthalpy (kJ/mol) |
| --- | --- | --- |
| C-H | [CH2]S(=O)(=O)OCCOC + [H] | 437 |
| C-H | COC[CH]OS(C)(=O)=O + [H] | 415 |
| C-H | [CH2]OCCOS(C)(=O)=O + [H] | 406 |
| C-H | CO[CH]COS(C)(=O)=O + [H] | 396 |
| C-O | [CH2]COC + CS([O])(=O)=O | 372 |
| C-C | [CH2]OC + [CH2]OS(C)(=O)=O | 367 |
| C-O | C[O] + [CH2]COS(C)(=O)=O | 364 |
| C-O | [CH3] + CS(=O)(=O)OCC[O] | 356 |
| O-S | COCC[O] + C[S](=O)=O | 343 |
| C-S | COCCO[S](=O)=O + [CH3] | 327 |